Computed bond strengths of CC(C)CN(C)C (isolated molecules, 298.15 K, ±0.019 eV)

bond,radicals formed,bond dissociation enthalpy (eV)
C-N,C[N]CC(C)C + [CH3],3.366
C-N,[CH2]C(C)C + C[N]C,3.445
C-C,C[CH]C + [CH2]N(C)C,3.448
C-C,[CH3] + C[CH]CN(C)C,3.822
C-H,[CH2]N(C)CC(C)C + [H],4.002
C-H,CC(C)[CH]N(C)C + [H],4.011
C-H,C[C](C)CN(C)C + [H],4.178
C-H,[CH2]C(C)CN(C)C + [H],4.406